Calculated geometry (gas phase, Å, at the energy minimum)

30
C16H13F
C -1.842 1.352 0.203
H -3.648 2.381 -0.182
C 2.379 -1.517 -1.557
H 2.759 1.806 -1.217
H -3.763 0.968 1.008
H 0.527 -2.596 2.959
C -1.186 0.259 0.964
H 0.521 2.899 -1.824
H -1.501 3.243 -0.770
H 0.537 -2.570 -1.808
H 4.108 -0.283 -1.334
C 0.097 2.046 -1.304
C -1.791 -0.994 1.075
H -0.819 -0.488 -1.699
H 0.523 1.434 1.509
C 2.266 0.850 -1.341
C -1.179 -2.017 1.791
F 3.109 -2.644 -1.616
C 0.043 0.469 1.593
C 0.653 -0.551 2.311
C 0.872 0.801 -1.412
C 0.047 -1.799 2.409
C 3.031 -0.308 -1.402
H -1.655 -2.985 1.856
H 1.605 -0.372 2.791
C 1.004 -1.606 -1.670
C 0.256 -0.439 -1.601
C -1.063 2.259 -0.655
H -2.733 -1.173 0.573
C -3.160 1.576 0.350

Structure: C=C(/C=C\c1ccc(F)cc1)c1ccccc1

37
C11H18F3NO3S
H 0.562 2.341 -2.737
C 2.674 1.383 -1.312
O 0.644 -0.575 2.255
H 0.923 0.166 -1.806
H -2.971 -2.396 1.926
H 0.939 -3.458 0.738
C -0.925 -3.232 1.910
F -4.159 -0.223 0.669
H 3.311 0.686 -0.776
H -0.274 -3.091 2.768
C 1.352 3.437 -1.032
C -3.159 0.358 0.002
C 2.752 2.823 -0.784
H -0.532 -3.843 -0.144
H -1.736 -1.329 2.597
C 0.509 2.306 -1.648
H -2.322 -1.892 -0.300
H -1.416 -4.197 2.017
O 2.249 -1.209 0.459
C -1.696 -1.429 0.464
H -0.045 1.201 0.505
H 2.974 2.816 0.281
C -0.103 -3.178 0.606
H 2.939 1.347 -2.370
C -0.246 -1.740 0.094
H -0.545 2.346 -1.371
H 3.541 3.387 -1.278
C 1.197 1.025 -1.188
N 0.836 0.791 0.223
H 0.913 3.773 -0.093
F -3.337 0.056 -1.291
O -1.954 -0.008 0.450
S 0.985 -0.688 0.872
C -1.938 -2.070 1.830
F -3.267 1.669 0.134
H 1.390 4.301 -1.692
H -0.063 -1.654 -0.976

Structure: O=S(=O)(NC1CCCC1)[C@H]1CCC[C@H]1OC(F)(F)F